Calculated dissociation curves (gas phase, molecules kept rigid in the shapes that they have in contact, zero with the same shapes far apart, machine-learned potential, ±0.1 kcal/mol)

NCCC[SiH3] and dimethyl ether, COC, C···O:

{"distance_angstrom": 2.86, "energy_kcal_per_mol": -2.1}
{"distance_angstrom": 3.06, "energy_kcal_per_mol": -4.0}
{"distance_angstrom": 3.26, "energy_kcal_per_mol": -4.5}
{"distance_angstrom": 3.46, "energy_kcal_per_mol": -4.2}
{"distance_angstrom": 3.66, "energy_kcal_per_mol": -3.7}
{"distance_angstrom": 3.96, "energy_kcal_per_mol": -2.9}
{"distance_angstrom": 4.26, "energy_kcal_per_mol": -2.1}
{"distance_angstrom": 4.76, "energy_kcal_per_mol": -1.3}
{"distance_angstrom": 5.26, "energy_kcal_per_mol": -0.8}
{"distance_angstrom": 6.26, "energy_kcal_per_mol": -0.3}
{"distance_angstrom": 7.26, "energy_kcal_per_mol": -0.2}
{"distance_angstrom": 9.26, "energy_kcal_per_mol": -0.1}

C[C@@H](CO)CF and methanol, CO, O···H:

{"distance_angstrom": 1.48, "energy_kcal_per_mol": -2.3}
{"distance_angstrom": 1.68, "energy_kcal_per_mol": -6.5}
{"distance_angstrom": 1.88, "energy_kcal_per_mol": -7.4}
{"distance_angstrom": 2.08, "energy_kcal_per_mol": -6.9}
{"distance_angstrom": 2.28, "energy_kcal_per_mol": -6.0}
{"distance_angstrom": 2.58, "energy_kcal_per_mol": -4.6}
{"distance_angstrom": 2.88, "energy_kcal_per_mol": -3.4}
{"distance_angstrom": 3.38, "energy_kcal_per_mol": -2.1}
{"distance_angstrom": 3.88, "energy_kcal_per_mol": -1.3}
{"distance_angstrom": 4.88, "energy_kcal_per_mol": -0.6}
{"distance_angstrom": 5.88, "energy_kcal_per_mol": -0.3}
{"distance_angstrom": 7.88, "energy_kcal_per_mol": -0.1}